## Enthalpies of isomers of C9H13ClN4O4, computed (isolated molecules, 298.15 K, machine-learned potential, ±0.012 eV)

isomer: enthalpy above the lowest of these (eV)
- C[C@@H](CCl)[C@@]1(Oc2cnno2)NCC[C@H]1[N+](=O)[O-]: 0.000
- C[C@@H](CCl)[C@@]1(Oc2cnno2)NCC[C@@H]1[N+](=O)[O-]: 0.019
- C[C@@H](CCl)[C@]1(Oc2cnno2)NCC[C@@H]1[N+](=O)[O-]: 0.027
- C[C@@H](CCl)[C@]1(Oc2cnno2)NCC[C@H]1[N+](=O)[O-]: 0.043